## Deprotonation enthalpies of COc1ccc(CN)o1 (computed, gas phase, 298.15 K, from a machine-learned potential, ±0.5 kcal/mol)

{"ion_formed": "COc1ccc(C[NH-])o1", "atom": "N", "deprotonation_enthalpy_kcal_per_mol": 392.7}